# Computed reaction enthalpies from bond strengths (isolated molecules, 298.15 K, bond dissociation enthalpies in kcal/mol, from a machine-learned potential, ±0.5 kcal/mol)

CC(C)(C)c1cc(S)[nH]n1 + ClCl -> CCl + CC(C)(Cl)c1cc(S)[nH]n1; broken C-C in CC(C)(C)c1cc(S)[nH]n1 77.4, Cl-Cl in ClCl 57.8; formed C-Cl in CCl 83.6, C-Cl in CC(C)(Cl)c1cc(S)[nH]n1 73.8; ΔH 135.2 - 157.4 = -22.2 kcal/mol